## Computed heats of reaction (isolated molecules, 298.15 K, ±0.03 eV)

reaction,type,heat of reaction (eV)
C=CC(=O)CNC(C)=O + hydrogen ([H][H]) = C=CC(O)CNC(C)=O,hydrogenation of the C=O bond,-0.597
C=CC(=O)CNC(C)=O + hydrogen bromide (Br) = CC(=O)NCC(=O)C(C)Br,addition of hydrogen bromide to the C=C bond,-0.685
C=CC(=O)CNC(C)=O + hydrogen bromide (Br) = CC(=O)NCC(=O)CCBr,addition of hydrogen bromide to the C=C bond,-0.686
C=CC(=O)CNC(C)=O + hydrogen chloride (Cl) = CC(=O)NCC(=O)C(C)Cl,addition of hydrogen chloride to the C=C bond,-0.571